Acidities, calculated (isolated molecules, 298.15 K, ±0.6 kcal/mol)

O=C(NC1CCOC1)c1cnsc1

ion formed: atom, deprotonation enthalpy (kcal/mol)
- O=C([N-]C1CCOC1)c1cnsc1: N, 342.6

O=C(NC1CCOC2CCCCC12)c1cnns1

- O=C([N-]C1CCOC2CCCCC12)c1cnns1: N, 335.3